Vibrations of O=C(O)CC(=O)/C=C\CBr, C6H7BrO3 (calculated, isolated molecules, harmonic)

Frequencies (harmonic, cm-1): 20, 30, 33, 54, 127, 190, 209, 270, 366, 425, 442, 518, 564, 611, 663, 690, 732, 804, 842, 908, 918, 969, 1005, 1052, 1145, 1162, 1172, 1229, 1244, 1277, 1303, 1404, 1448, 1453, 1492, 1675, 1750, 1816, 3060, 3112, 3137, 3164, 3193, 3216, 3765
Zero-point energy: 78.1 kcal/mol
Entropy at 298.15 K (vibrations below 60 cm^-1 counted as 60): 446.4 J/(mol K)
Rotational constants (GHz): 3.316, 0.278, 0.274